Geometry, calculated (gas phase, Å, at the energy minimum)

FC(F)(F)c1cccc(COc2ccccc2)c1, C14H11F3O

29
FC(F)(F)c1cccc(COc2ccccc2)c1 C14H11F3O
F -3.97 2.25 -2.33
C -3.42 2.29 -1.10
F -4.41 2.49 -0.23
F -2.63 3.38 -1.07
C -2.64 1.04 -0.81
C -3.19 0.04 -0.02
C -2.45 -1.12 0.22
C -1.19 -1.27 -0.35
C -0.65 -0.27 -1.15
C 0.71 -0.44 -1.78
O 1.56 -1.32 -1.08
C 2.08 -0.89 0.11
C 2.92 -1.79 0.75
C 3.52 -1.45 1.96
C 3.27 -0.20 2.53
C 2.44 0.69 1.88
C 1.83 0.36 0.67
C -1.38 0.89 -1.37
H -4.16 0.18 0.43
H -2.86 -1.89 0.84
H -0.62 -2.17 -0.16
H 0.60 -0.89 -2.77
H 1.19 0.53 -1.92
H 3.11 -2.75 0.29
H 4.17 -2.15 2.45
H 3.73 0.07 3.47
H 2.23 1.66 2.32
H 1.17 1.07 0.20
H -0.96 1.68 -1.98

Rotational constants (GHz): 0.928, 0.194, 0.186

Nc1ccc(-c2cc(S)[nH]n2)cc1, C9H9N3S

22
Nc1ccc(-c2cc(S)[nH]n2)cc1 C9H9N3S
N -1.82 -3.78 -1.02
C -1.24 -2.55 -0.73
C -1.52 -1.43 -1.51
C -0.99 -0.19 -1.19
C -0.17 -0.03 -0.07
C 0.38 1.29 0.27
C 1.33 1.62 1.26
C 1.50 2.98 1.16
S 2.46 4.11 2.09
N 0.68 3.39 0.16
N -0.01 2.38 -0.39
C 0.11 -1.15 0.71
C -0.42 -2.39 0.39
H -1.30 -4.58 -0.68
H -2.08 -3.90 -1.98
H -2.16 -1.53 -2.38
H -1.22 0.67 -1.80
H 1.84 0.97 1.95
H 3.55 4.09 1.30
H 0.54 4.33 -0.15
H 0.73 -1.05 1.59
H -0.20 -3.25 1.02

Rotational constants (GHz): 2.928, 0.283, 0.259

COc1ccc([C@H]2CC[C@H](CCl)C2)cc1, C13H17ClO

32
COc1ccc([C@H]2CC[C@H](CCl)C2)cc1 C13H17ClO
C -0.57 -4.44 -3.27
O -1.33 -3.88 -2.21
C -0.88 -2.72 -1.67
C -1.66 -2.19 -0.65
C -1.28 -1.01 -0.03
C -0.12 -0.33 -0.41
C 0.30 0.95 0.26
C -0.71 2.10 0.18
C -0.14 3.13 1.16
C 0.42 2.29 2.32
C 1.78 2.77 2.80
Cl 1.71 4.46 3.39
C 0.53 0.84 1.77
C 0.65 -0.88 -1.43
C 0.28 -2.07 -2.07
H 0.44 -4.70 -2.93
H -1.09 -5.34 -3.57
H -0.50 -3.75 -4.11
H -2.56 -2.71 -0.35
H -1.90 -0.61 0.76
H 1.22 1.30 -0.21
H -1.69 1.75 0.52
H -0.83 2.49 -0.83
H 0.67 3.68 0.68
H -0.87 3.86 1.49
H -0.26 2.31 3.17
H 2.15 2.17 3.63
H 2.50 2.76 1.99
H 1.49 0.38 2.00
H -0.24 0.21 2.22
H 1.55 -0.37 -1.75
H 0.91 -2.46 -2.85

Rotational constants (GHz): 2.266, 0.168, 0.166

COc1ccc([C@H]2CC[C@@H](CCl)C2)cc1, C13H17ClO

32
COc1ccc([C@H]2CC[C@@H](CCl)C2)cc1 C13H17ClO
C 4.69 -2.41 -1.64
O 4.29 -1.15 -1.13
C 2.98 -1.01 -0.81
C 2.03 -2.01 -0.92
C 0.70 -1.75 -0.55
C 0.31 -0.50 -0.08
C -1.12 -0.24 0.31
C -1.34 0.20 1.76
C -2.78 0.70 1.77
C -3.03 1.29 0.36
C -3.32 2.77 0.36
Cl -2.01 3.73 1.14
C -1.79 0.90 -0.47
C 1.29 0.49 0.03
C 2.60 0.25 -0.33
H 5.76 -2.33 -1.83
H 4.52 -3.20 -0.91
H 4.17 -2.65 -2.56
H 2.29 -2.99 -1.29
H -0.03 -2.53 -0.65
H -1.69 -1.15 0.14
H -1.15 -0.60 2.48
H -0.66 1.03 1.99
H -3.46 -0.14 1.95
H -2.96 1.44 2.55
H -3.91 0.82 -0.08
H -3.41 3.16 -0.66
H -4.22 3.00 0.91
H -2.04 0.62 -1.49
H -1.10 1.75 -0.52
H 1.02 1.48 0.40
H 3.36 1.02 -0.24

Rotational constants (GHz): 1.398, 0.216, 0.199